Electron affinities of radicals (computed, gas phase, 298.15 K, machine-learned potential, ±3 kJ/mol)

radical,anion,electron affinity (kJ/mol)
CCOC1N(C)c2c(N)nc(N[O])nc2C1(O)Cl,CCOC1N(C)c2c(N)nc(N[O-])nc2C1(O)Cl,155
CCOC1N(C)c2c(N)nc([N]O)nc2C1(O)Cl,CCOC1N(C)c2c(N)nc([N-]O)nc2C1(O)Cl,211
CCOC1N(C)c2c([NH])nc(NO)nc2C1(O)Cl,CCOC1N(C)c2c([NH-])nc(NO)nc2C1(O)Cl,261